## Bond dissociation enthalpy by substituent, calculated (gas phase, 298.15 K, machine-learned potential, ±0.02 eV)

substituent	molecule	product	bond dissociation enthalpy (eV)
H	N#CC(O)CC1CCC1	N#C[CH]CC1CCC1 + [OH]	3.673
2-hydroxyethyl	N#CC(O)(CCO)CC1CCC1	N#C[C](CCO)CC1CCC1 + [OH]	3.838
2-thienyl	N#CC(O)(CC1CCC1)c1cccs1	N#C[C](CC1CCC1)c1cccs1 + [OH]	3.153
trifluoromethyl	N#CC(O)(CC1CCC1)C(F)(F)F	N#C[C](CC1CCC1)C(F)(F)F + [OH]	3.727
propargyl	C#CCC(O)(C#N)CC1CCC1	C#CC[C](C#N)CC1CCC1 + [OH]	3.763

substituent	molecule	product	bond dissociation enthalpy (eV)
aminomethyl	COP(=O)(OC)c1cccc(CCN)c1	COP(=O)(OC)c1cccc([CH]CN)c1 + [H]	3.884
acetyl	COP(=O)(OC)c1cccc(CC(C)=O)c1	COP(=O)(OC)c1cccc([CH]C(C)=O)c1 + [H]	3.645
ethyl	CCCc1cccc(P(=O)(OC)OC)c1	CC[CH]c1cccc(P(=O)(OC)OC)c1 + [H]	3.835
methoxycarbonyl	COC(=O)Cc1cccc(P(=O)(OC)OC)c1	COC(=O)[CH]c1cccc(P(=O)(OC)OC)c1 + [H]	3.669
dimethylamino	COP(=O)(OC)c1cccc(CN(C)C)c1	COP(=O)(OC)c1cccc([CH]N(C)C)c1 + [H]	3.646